## Computed bonds broken and formed (gas phase, 298.15 K, bond dissociation enthalpies in kJ/mol, ±2 kJ/mol)

NCC(C=O)CCC(=O)O + O (water) -> O=C(O)O + CCC(C=O)CN
Broken: C-C in NCC(C=O)CCC(=O)O 392, O-H in O (water) 496
Formed: C-O in O=C(O)O 465, C-H in CCC(C=O)CN 424
ΔH = 888 - 889 = -1 kJ/mol

NCC(C=O)CS + BrBr (bromine) -> O=CBr + NCC(Br)CS
Broken: C-C in NCC(C=O)CS 341, Br-Br in BrBr (bromine) 192
Formed: C-Br in O=CBr 283, C-Br in NCC(Br)CS 299
ΔH = 533 - 582 = -49 kJ/mol

NCC(Cl)C=O + O (water) -> O=CC(Cl)CO + N (ammonia)
Broken: C-N in NCC(Cl)C=O 364, O-H in O (water) 496
Formed: C-O in O=CC(Cl)CO 399, N-H in N (ammonia) 449
ΔH = 860 - 848 = 12 kJ/mol

Nc1ccc(CCC=O)cc1 + C (methane) -> CC(=O)CCc1ccc(N)cc1 + [H][H] (hydrogen)
Broken: C-H in Nc1ccc(CCC=O)cc1 372, C-H in C (methane) 438
Formed: C-C in CC(=O)CCc1ccc(N)cc1 353, H-H in [H][H] (hydrogen) 435
ΔH = 810 - 788 = 22 kJ/mol

O=CC(Br)C[SiH3] + Cl (hydrogen chloride) -> O=CC(Br)C([SiH3])Cl + [H][H] (hydrogen)
Broken: C-H in O=CC(Br)C[SiH3] 402, Cl-H in Cl (hydrogen chloride) 431
Formed: C-Cl in O=CC(Br)C([SiH3])Cl 321, H-H in [H][H] (hydrogen) 435
ΔH = 833 - 756 = 77 kJ/mol